Bond lengths and angles of O=C[C@@H]1CCC[C@H](c2ccccc2)C1, computed (gas phase, atoms numbered as in the SMILES, hydrogens last):

bond	length (Å)
O1=C2	1.207
C2-C3	1.504
C3-C4	1.520
C4-C5	1.524
C5-C6	1.525
C6-C7	1.531
C7-C8	1.508
C8:C9	1.394
C9:C10	1.392
C10:C11	1.389
C11:C12	1.391
C12:C13	1.389
C7-C14	1.531
C14-C3	1.532
C13:C8	1.397

angle	value (degrees)
O1-C2-C3	124.9
C2-C3-C4	112.9
C2-C3-C14	109.4
C4-C3-C14	111.4
C3-C4-C5	110.7
C4-C5-C6	111.3
C5-C6-C7	111.4
C6-C7-C8	112.3
C6-C7-C14	110.1
C8-C7-C14	111.7
C7-C8-C9	120.5
C7-C8-C13	121.1
C9-C8-C13	118.3
C8-C9-C10	121.1